# Tautomers, calculated (gas phase, 298.15 K, from a machine-learned potential, ±0.018 eV)

tautomer A	tautomer B	ΔH (A to B) (eV)	ΔG (A to B) (eV)
C=C(O)OC=CC=CCl	CC(=O)OC=CC=CCl	-1.136	-1.157
C=C(O)OC=CCC=N	CC(=O)OC=CC=CN	-1.312	-1.324
C=C(O)OC=CC=CN	CC(=O)OC=CC=CN	-1.158	-1.180
CC(=O)OC=CCC=N	CC(=O)OC=CC=CN	-0.173	-0.158
CC=CCC=NC(C)=O	CC=CC=CNC(C)=O	-0.494	-0.492
CCC=CC=NC(C)=O	CC=CC=CNC(C)=O	-0.321	-0.341
C=C(O)N=CCC=CC	CC=CC=CNC(C)=O	-1.169	-1.203
C=C(O)N=CC=CCC	CC=CC=CNC(C)=O	-0.968	-1.019
COC(=O)CC=CC=C1CCC1	COC(=O)C=CC=CC1CCC1	-0.129	-0.109
COC(O)=CC=CC=C1CCC1	COC(=O)C=CC=CC1CCC1	-0.964	-0.953
COC=CCC=N	COC=CC=CN	-0.104	-0.097
C=C(O)OC=CC=COC	COC=CC=COC(C)=O	-1.214	-1.232